Computed conformers (isolated molecules, atoms numbered as in the SMILES, hydrogens last, from a machine-learned potential, ±0.4 kJ/mol)

**C#C[C@H](O)C(=O)CCC(=O)O**

| conformer | shape | ΔE (kJ/mol) |
| --- | --- | --- |
| 1 | C2-C3-O4-H14 -124°; C2-C3-C5-O6 127°; C3-C5-C7-C8 -147°; C5-C7-C8-C9 64°; C7-C8-C9-O10 0°; hydrogen bond O4-H···O6 1.99 Å | 0.00 |
| 2 | C2-C3-O4-H14 -162°; C2-C3-C5-O6 -103°; C3-C5-C7-C8 135°; C5-C7-C8-C9 -63°; C7-C8-C9-O10 7°; hydrogen bond O4-H···O10 1.99 Å | 6.45 |
| 3 | C2-C3-O4-H14 -113°; C2-C3-C5-O6 118°; C3-C5-C7-C8 176°; C5-C7-C8-C9 177°; C7-C8-C9-O10 -3°; hydrogen bond O4-H···O6 1.99 Å | 6.75 |
| 4 | C2-C3-O4-H14 -123°; C2-C3-C5-O6 127°; C3-C5-C7-C8 -157°; C5-C7-C8-C9 62°; C7-C8-C9-O10 -168°; hydrogen bond O4-H···O6 1.99 Å | 9.00 |
| 5 | C2-C3-O4-H14 -73°; C2-C3-C5-O6 -20°; C3-C5-C7-C8 -132°; C5-C7-C8-C9 63°; C7-C8-C9-O10 -5°; hydrogen bond O4-H···O10 2.03 Å | 11.28 |

**C#C[C@H](O)C(=O)COc1ccccc1**

| conformer | shape | ΔE (kJ/mol) |
| --- | --- | --- |
| 1 | C2-C3-O4-H17 -106°; C2-C3-C5-O6 115°; C3-C5-C7-O8 -29°; C5-C7-O8-C9 -71°; C7-O8-C9-C10 179°; hydrogen bond O4-H···O6 2.03 Å | 0.00 |
| 2 | C2-C3-O4-H17 -109°; C2-C3-C5-O6 117°; C3-C5-C7-O8 -26°; C5-C7-O8-C9 170°; C7-O8-C9-C10 -174°; hydrogen bond O4-H···O6 2.02 Å | 1.54 |
| 3 | C2-C3-O4-H17 -108°; C2-C3-C5-O6 114°; C3-C5-C7-O8 173°; C5-C7-O8-C9 -74°; C7-O8-C9-C10 -180°; hydrogen bond O4-H···O6 2.01 Å | 4.95 |